Geometry, calculated (gas phase, Å, at the energy minimum)

**COc1nc(F)nn1B(O)OB(O)O, C3H6B2FN3O5**

Rotational constants (GHz): 1.052, 0.473, 0.327

20
COc1nc(F)nn1B(O)OB(O)O C3H6B2FN3O5
B 0.2882 -0.2041 -3.2039
O 0.7570 0.1006 2.2468
N -0.1077 0.0261 0.0862
H 1.3650 0.1585 4.1624
H -1.4101 -0.0838 -2.2892
F -3.4408 0.1426 0.4717
C 0.4170 0.1829 3.6396
C -0.2734 0.0947 1.4357
O 2.2722 -0.0331 -0.0506
O 1.0937 -0.1218 -2.0782
O -1.0585 -0.1684 -3.1929
N -1.5416 0.1489 1.7845
C -2.1394 0.1099 0.5777
H -0.2061 -0.6609 3.9224
N -1.3800 0.0386 -0.4731
B 1.1084 -0.0469 -0.7398
H -0.1139 1.1097 3.8390
H 3.0186 -0.0818 -0.6515
O 0.9760 -0.3280 -4.3713
H 0.3755 -0.3835 -5.1154

**C=CO[C@@H](/C=C/N)OC(C)=O, C7H11NO3**

Rotational constants (GHz): 1.248, 0.821, 0.576

22
C=CO[C@@H](/C=C/N)OC(C)=O C7H11NO3
C -0.5582 0.0578 0.3133
H 1.2633 1.2916 -2.9949
C -1.4878 2.2134 0.4289
C -0.3273 2.8661 0.4669
C -0.9487 -1.3443 0.5695
H 0.1974 0.3999 1.0178
H -0.3566 3.9403 0.5537
H 0.6384 2.3871 0.4223
H -1.7750 -1.7424 -0.0056
H -1.3494 -3.8058 1.3998
C 1.3140 0.2611 -1.1383
O -0.0242 0.1930 -1.0232
H -0.2012 -3.7452 2.6141
C 1.7117 0.3925 -2.5771
H 0.5667 -1.6503 1.9839
N -0.4633 -3.4334 1.6963
H 1.3307 -0.4581 -3.1380
H -2.4364 2.7277 0.4663
H 2.7917 0.4403 -2.6521
O -1.6959 0.8686 0.3537
O 2.0761 0.2277 -0.2042
C -0.2663 -2.0873 1.4470

**O=C(CCCl)NCCCO, C6H12ClNO2**

Rotational constants (GHz): 1.570, 0.706, 0.629

22
O=C(CCCl)NCCCO C6H12ClNO2
C 1.3126 1.2553 1.2733
H -2.5802 -1.3292 -1.3325
H 1.8924 0.6376 -2.1028
C -2.2795 -1.7549 0.7289
H 2.7975 1.8120 -0.1667
O 0.4990 2.4014 1.1355
H 0.6590 1.6738 -1.3927
N 0.3508 -0.3430 -1.1391
H 1.9931 1.4444 2.1027
C -0.9080 -0.2264 -0.6759
H 0.6948 -1.2653 -1.3361
C 1.2646 0.7855 -1.2256
H -0.2908 2.1194 0.6552
H 0.7101 0.3814 1.5382
H -2.9715 -2.5901 0.7377
H -1.1757 -2.3567 -1.0158
H 2.7422 0.0840 0.1794
C -1.7369 -1.4938 -0.6593
O -1.3918 0.8343 -0.2964
H -2.7569 -0.8648 1.1256
Cl -0.9498 -2.1769 1.8492
C 2.1251 0.9720 0.0171

**N#Cc1ccc([C@@H](CC=O)CC(N)=O)cc1, C12H12N2O2**

Rotational constants (GHz): 0.967, 0.296, 0.260

28
N#Cc1ccc([C@@H](CC=O)CC(N)=O)cc1 C12H12N2O2
C 1.2630 -1.5524 -0.0972
C -0.6811 2.1637 -1.9081
H -0.3203 -2.5585 -1.8835
H 2.0688 -2.1006 0.3898
N -0.6531 -2.7688 -0.9635
H 1.4867 -1.5131 -1.1638
C -1.9781 2.0754 -1.4019
C -2.2361 1.2910 -0.2767
H 1.3506 1.5373 -1.6781
H 1.0079 0.9449 2.3355
O 3.5046 -0.7966 1.9887
H 2.1716 0.3457 0.1337
C -1.2017 0.5974 0.3346
C 0.3438 1.4644 -1.2872
C 1.2130 -0.0704 1.9809
C 0.1020 0.6729 -0.1630
H 2.5167 -0.5072 3.7101
C 2.5111 -0.4936 2.6063
H -3.2427 1.2279 0.1105
C 1.2346 -0.1117 0.4562
H -1.4156 -0.0183 1.1971
O -0.4780 -2.4904 1.2644
H -0.4842 2.7777 -2.7748
H -1.5258 -3.2522 -0.8528
H 0.4283 -0.7090 2.3917
N -3.9115 3.3614 -2.5553
C -3.0471 2.7890 -2.0388
C -0.0273 -2.3058 0.1453

**COC[C@@H]1N[C@@H]1OC(F)(F)F, C5H8F3NO2**

Rotational constants (GHz): 2.544, 0.485, 0.455

19
COC[C@@H]1N[C@@H]1OC(F)(F)F C5H8F3NO2
C 0.4943 2.4490 -1.8697
F 0.6804 2.2608 -3.1834
O -0.3983 -1.6640 1.6399
C -1.3694 -1.5751 2.6572
F 1.6757 2.7919 -1.3624
N 1.6250 -0.0034 -0.1850
C -0.6490 -0.7358 0.6102
H -2.3683 -1.7985 2.2701
H 0.6190 -1.8811 -0.7482
C 0.4493 -0.8719 -0.3946
O -0.0361 1.3647 -1.2776
H -1.1084 -2.3043 3.4180
H -1.6175 -0.9445 0.1383
F -0.3449 3.4544 -1.7110
H -0.6672 0.2857 0.9996
H -1.3809 -0.5764 3.1028
C 0.7741 0.2120 -1.3264
H 2.4904 -0.4533 -0.4557
H 1.1318 -0.0102 -2.3220

**COC[C@@H]1N[C@H]1OC(F)(F)F, C5H8F3NO2**

Rotational constants (GHz): 2.755, 0.481, 0.464

19
COC[C@@H]1N[C@H]1OC(F)(F)F C5H8F3NO2
C 1.2969 -0.7224 0.6728
H -1.0502 -1.3249 -0.2509
H 2.0846 0.0096 0.8870
O -1.5920 1.6668 0.7799
O 1.2407 -1.0006 -0.7060
F -3.4759 1.1701 -0.3072
C 2.4542 -1.5430 -1.1796
N -1.2776 -0.7160 0.5288
H -0.4944 0.8361 -0.8006
F -3.2396 3.0562 0.7068
F -2.1732 2.6619 -1.1236
H 2.6983 -2.4708 -0.6548
H -0.1162 0.0381 2.1665
H 1.5259 -1.6377 1.2322
C -2.6057 2.1209 0.0240
C -0.8437 0.6236 0.1992
H 3.2772 -0.8358 -1.0478
H 2.3240 -1.7513 -2.2369
C -0.0332 -0.1808 1.1104